Isomers of C12H13NO2 (calculated, gas phase, 298.15 K, ±1 kJ/mol):

{"isomer": "C/C=C\\[C@H]1C[C@H]1c1ccc([N+](=O)[O-])cc1", "enthalpy_above_the_lowest_of_these_kj_per_mol": 7}
{"isomer": "C/C=C\\[C@H]1C[C@@H]1c1ccc([N+](=O)[O-])cc1", "enthalpy_above_the_lowest_of_these_kj_per_mol": 5}
{"isomer": "C/C=C/[C@H]1C[C@H]1c1ccc([N+](=O)[O-])cc1", "enthalpy_above_the_lowest_of_these_kj_per_mol": 2}
{"isomer": "C/C=C/[C@H]1C[C@@H]1c1ccc([N+](=O)[O-])cc1", "enthalpy_above_the_lowest_of_these_kj_per_mol": 0}